Electron affinities of radicals, computed (isolated molecules, 298.15 K, ±1.9 kJ/mol)

radical,anion,electron affinity (kJ/mol)
N#C[C](O)CCC(=O)O,N#C[C-](O)CCC(=O)O,148
N#CC(O)C[CH]C(=O)O,N#CC(O)C[CH-]C(=O)O,259
N#CC(O)CCC([O])=O,N#CC(O)CCC(=O)[O-],421
N#C[C](O)CCO,N#C[C-](O)CCO,125
N#CC([O])CCO,N#CC([O-])CCO,330
N#CC([O])CCl,N#CC([O-])CCl,325
N#CC(O)C[S],N#CC(O)C[S-],291
[C]#CCC(C)(N)O,[C-]#CCC(C)(N)O,325
C#CCC(C)([NH])O,C#CCC(C)([NH-])O,153
C#CCC(C)(N)[O],C#CCC(C)(N)[O-],223
[C]#CCC(N)(O)CC,[C-]#CCC(N)(O)CC,319
C#CCC([NH])(O)CC,C#CCC([NH-])(O)CC,161
C#CCC(N)([O])CC,C#CCC(N)([O-])CC,226
[C]#CCC(N)(O)CCl,[C-]#CCC(N)(O)CCl,344
C#CCC([NH])(O)CCl,C#CCC([NH-])(O)CCl,191
C#CCC(N)([O])CCl,C#CCC(N)([O-])CCl,269
[C]#CCC(N)(O)S(C)=O,[C-]#CCC(N)(O)S(C)=O,344
C#CCC(N)(O)S([CH2])=O,C#CCC(N)(O)S([CH2-])=O,213
C=C(C)C([NH])(O)CC#N,C=C(C)C([NH-])(O)CC#N,205
C=C(C)C(N)([O])CC#N,C=C(C)C(N)([O-])CC#N,274
C=C(C)C(N)(O)[CH]C#N,C=C(C)C(N)(O)[CH-]C#N,197
C=C(C)CC([NH])O,C=C(C)CC([NH-])O,145
C=C(C)CC(N)[O],C=C(C)CC(N)[O-],220
C=CC(C)([NH])O,C=CC(C)([NH-])O,146
C=CC(C)(N)[O],C=CC(C)(N)[O-],214